**Proton affinities, computed (isolated molecules, 298.15 K, ±0.02 eV)**

NC(C(=O)O)c1ccco1:

| ion formed | atom | proton affinity (eV) |
| --- | --- | --- |
| [NH3+]C(C(=O)O)c1ccco1 | N | 9.436 |

NC(C(=O)O)c1ccncc1:

| ion formed | atom | proton affinity (eV) |
| --- | --- | --- |
| NC(C(=O)O)c1cc[nH+]cc1 | N | 9.827 |
| [NH3+]C(C(=O)O)c1ccncc1 | N | 9.259 |
| NC(C(O)=[OH+])c1ccncc1 | O | 8.639 |

NC(CO)C(=O)O:

| ion formed | atom | proton affinity (eV) |
| --- | --- | --- |
| [NH3+]C(CO)C(=O)O | N | 9.440 |
| NC(CO)C(O)=[OH+] | O | 8.895 |

NC(Cc1ccccc1)C(=O)O:

| ion formed | atom | proton affinity (eV) |
| --- | --- | --- |
| [NH3+]C(Cc1ccccc1)C(=O)O | N | 9.581 |
| NC(Cc1ccccc1)C(O)=[OH+] | O | 8.988 |

NC(Cl)C(=O)O:

| ion formed | atom | proton affinity (eV) |
| --- | --- | --- |
| [NH3+]C(Cl)C(=O)O | N | 8.709 |
| NC(Cl)C(O)=[OH+] | O | 8.247 |

NC(F)C(=O)O:

| ion formed | atom | proton affinity (eV) |
| --- | --- | --- |
| [NH3+]C(F)C(=O)O | N | 8.596 |
| NC(F)C(O)=[OH+] | O | 8.153 |